Reaction enthalpies from bond strengths, calculated (gas phase, 298.15 K, bond dissociation enthalpies in kJ/mol, ±2 kJ/mol)

O=CCC(O)CBr + methane (C) -> methanol (CO) + O=CCCCBr: ΔH 41.4 kJ/mol
  broken: O-C in O=CCC(O)CBr 394.6, C-H in methane (C) 438.0
  formed: O-C in methanol (CO) 384.1, C-H in O=CCCCBr 407.1

O=S(=O)(O)OCC(O)CF + hydrogen sulfide (S) -> OC(S)CF + COS(=O)(=O)O: ΔH 41.3 kJ/mol
  broken: C-C in O=S(=O)(O)OCC(O)CF 382.5, S-H in hydrogen sulfide (S) 380.5
  formed: C-S in OC(S)CF 296.2, C-H in COS(=O)(=O)O 425.5

O=[N+]([O-])CC(O)CCO + hydrogen bromide (Br) -> O=[N+]([O-])CC(Br)CCO + water (O): ΔH -13.2 kJ/mol
  broken: C-O in O=[N+]([O-])CC(O)CCO 404.1, Br-H in hydrogen bromide (Br) 364.7
  formed: C-Br in O=[N+]([O-])CC(Br)CCO 285.6, O-H in water (O) 496.4